Tautomeric equilibria (calculated, gas phase, 298.15 K, ±0.5 kcal/mol):

tautomer A,tautomer B,ΔH (A to B) (kcal/mol),ΔG (A to B) (kcal/mol),B at equilibrium (%)
CC(=O)OCC(=O)OCC(=O)O,CC(=O)OC=C(O)OCC(=O)O,27.2,27.5,<1
CC(=O)OCC(=O)OCC(=O)O,CC(=O)OC=C(O)OC=C(O)O,51.5,51.9,<1
CC(=O)OCC(=O)OCC(=O)O,C=C(O)OC=C(O)OCC(=O)O,53.2,54.0,<1
CC(=O)OCC(=O)OCC(=O)O,CC(=O)OCC(=O)OC=C(O)O,24.5,24.7,<1